Effects of one substituent (calculated, isolated molecules, 298.15 K, ±2 kJ/mol):

Bond dissociation enthalpy:

substituent: molecule | product | bond dissociation enthalpy (kJ/mol)
propargyl: C#CCCC(=O)C(=O)CCC(=O)O | C#CC[CH2] + O=[C]C(=O)CCC(=O)O | 362.4
methyl: CCC(=O)C(=O)CCC(=O)O | [CH2]C + O=[C]C(=O)CCC(=O)O | 361.5
hydroxymethyl: O=C(O)CCC(=O)C(=O)CCO | O=[C]C(=O)CCC(=O)O + [CH2]CO | 364.3
acetamido: CC(=O)NCC(=O)C(=O)CCC(=O)O | [CH2]NC(C)=O + O=[C]C(=O)CCC(=O)O | 335.8
methylsulfonyl: CS(=O)(=O)CC(=O)C(=O)CCC(=O)O | [CH2]S(C)(=O)=O + O=[C]C(=O)CCC(=O)O | 362.4
H: CC(=O)C(=O)CCC(=O)O | [CH3] + O=[C]C(=O)CCC(=O)O | 364.4

ethynyl: C#CCOCC | C#C[CH2] + CC[O] | 302.2
tert-butyl: CCOCC(C)(C)C | CC[O] + [CH2]C(C)(C)C | 364.8
trifluoromethyl: CCOCC(F)(F)F | CC[O] + [CH2]C(F)(F)F | 357.7
methylsulfonyl: CCOCS(C)(=O)=O | CC[O] + [CH2]S(C)(=O)=O | 365.1
H: CCOC | CC[O] + [CH3] | 350.4
methoxycarbonyl: CCOCC(=O)OC | CC[O] + [CH2]C(=O)OC | 332.9
trifluoromethoxy: CCOCOC(F)(F)F | CC[O] + [CH2]OC(F)(F)F | 380.5
acetyl: CCOCC(C)=O | CC[O] + [CH2]C(C)=O | 329.8
mercapto: CCOCS | CC[O] + [CH2]S | 336.7
aminomethyl: CCOCCN | CC[O] + [CH2]CN | 364.8
ethyl: CCCOCC | [CH2]CC + CC[O] | 360.4
methylthio: CCOCSC | CC[O] + [CH2]SC | 332.3
bromo: CCOCBr | CC[O] + [CH2]Br | 366.4
acetoxy: CCOCOC(C)=O | CC[O] + [CH2]OC(C)=O | 372.8
formyl: CCOCC=O | CC[O] + [CH2]C=O | 321.9
fluoro: CCOCF | CC[O] + [CH2]F | 394.6
methoxy: CCOCOC | CC[O] + [CH2]OC | 371.5
amino: CCOCN | CC[O] + [CH2]N | 350.8
carbamoyl: CCOCC(N)=O | CC[O] + [CH2]C(N)=O | 348.9
acetamido: CCOCNC(C)=O | CC[O] + [CH2]NC(C)=O | 346.8

Deprotonation enthalpy:

substituent: molecule | product | deprotonation enthalpy (kJ/mol)
acetamido: CC(=O)NCC(O)CC(C)C | CC(=O)NCC([O-])CC(C)C | 1496.3
bromo: CC(C)CC(O)CBr | CC(C)CC([O-])CBr | 1508.2
hydroxymethyl: CC(C)CC(O)CCO | CC(C)CC([O-])CCO | 1504.5
hydroxy: CC(C)CC(O)CO | CC(C)CC([O-])CO | 1510.0
tert-butyl: CC(C)CC(O)CC(C)(C)C | CC(C)CC([O-])CC(C)(C)C | 1538.6
acetoxy: CC(=O)OCC(O)CC(C)C | CC(=O)OCC([O-])CC(C)C | 1539.2
nitro: CC(C)CC(O)C[N+](=O)[O-] | CC(C)CC([O-])C[N+](=O)[O-] | 1495.0
fluoro: CC(C)CC(O)CF | CC(C)CC([O-])CF | 1535.6
cyano: CC(C)CC(O)CC#N | CC(C)CC([O-])CC#N | 1500.3
dimethylamino: CC(C)CC(O)CN(C)C | CC(C)CC([O-])CN(C)C | 1556.8
cyclopropyl: CC(C)CC(O)CC1CC1 | CC(C)CC([O-])CC1CC1 | 1553.9
formyl: CC(C)CC(O)CC=O | CC(C)CC([O-])CC=O | 1526.6
acetyl: CC(=O)CC(O)CC(C)C | CC(=O)CC([O-])CC(C)C | 1522.3
ethynyl: C#CCC(O)CC(C)C | C#CCC([O-])CC(C)C | 1537.5
phenyl: CC(C)CC(O)Cc1ccccc1 | CC(C)CC([O-])Cc1ccccc1 | 1537.5
isopropyl: CC(C)CC(O)CC(C)C | CC(C)CC([O-])CC(C)C | 1546.8
ethyl: CCCC(O)CC(C)C | CCCC([O-])CC(C)C | 1550.7
methyl: CCC(O)CC(C)C | CCC([O-])CC(C)C | 1554.2
amino: CC(C)CC(O)CN | CC(C)CC([O-])CN | 1555.6
methylsulfonyl: CC(C)CC(O)CS(C)(=O)=O | CC(C)CC([O-])CS(C)(=O)=O | 1482.9